**Torsional profiles of Sc1cnco1 (calculated, gas phase, the rest relaxed at each angle, atoms numbered as in the SMILES, hydrogens last, ±0.1 kcal/mol)**

| H7-S1-C2-C3 angle (degrees) | relative energy (kcal/mol) |
| --- | --- |
| 0 | 1.9 |
| 15 | 1.9 |
| 30 | 1.8 |
| 45 | 1.6 |
| 60 | 1.2 |
| 75 | 0.6 |
| 90 | 0.2 |
| 105 | 0.0 |
| 120 | 0.1 |
| 135 | 0.4 |
| 150 | 1.0 |
| 165 | 1.7 |
| 180 | 2.0 |
| 195 | 1.7 |
| 210 | 1.0 |
| 225 | 0.4 |
| 240 | 0.1 |
| 255 | 0.0 |
| 270 | 0.2 |
| 285 | 0.6 |
| 300 | 1.2 |
| 315 | 1.6 |
| 330 | 1.8 |
| 345 | 1.9 |